A relaxed molecule, computed positions (Å). Atoms in no particular order

27
C9H13NO4
C -0.839 -0.210 0.180
H 2.240 -1.531 2.280
H 4.198 0.939 -0.681
C 2.521 -0.746 1.601
H 0.068 -0.650 -0.252
H -2.685 -1.059 -3.674
H 0.740 1.996 -0.327
N -1.784 0.042 -0.890
H -3.296 0.419 -2.903
C 1.834 0.404 1.396
H 0.728 1.921 2.394
C -2.291 -0.994 -1.595
O -1.373 -1.063 1.150
C -0.520 1.112 0.862
C -3.152 -0.652 -2.780
C 0.559 0.947 1.930
H 4.436 -1.443 0.631
O -0.190 2.100 -0.100
H -1.438 1.452 1.343
O 2.474 1.163 0.449
C 3.663 -0.703 0.734
H -4.118 -1.136 -2.659
C 3.583 0.467 0.061
H -1.856 0.983 -1.235
H -1.627 -1.862 0.665
O -2.067 -2.158 -1.272
H 0.193 0.264 2.693

Bonds of each atom but hydrogen, with their lengths:
C1: H5 1.097, N8 1.450, O13 1.398, C14 1.521
C4: H2 1.075, C10 1.355, C21 1.434
N8: C1 1.450, C12 1.352, H24 1.005
C10: C4 1.355, C16 1.485, O20 1.372
C12: N8 1.352, C15 1.504, O26 1.229
O13: C1 1.398, H25 0.969
C14: C1 1.521, C16 1.527, O18 1.418, H19 1.091
C15: H6 1.088, H9 1.088, C12 1.504, H22 1.087
C16: C10 1.485, H11 1.092, C14 1.527, H27 1.087
O18: H7 0.963, C14 1.418
O20: C10 1.372, C23 1.366
C21: C4 1.434, H17 1.075, C23 1.352
C23: H3 1.073, O20 1.366, C21 1.352
O26: C12 1.229

Double bond: C12=O26
Aromatic bonds: C4:C10, C4:C21, C10:O20, O20:C23, C21:C23

SMILES: CC(=O)N[C@H](O)[C@H](O)Cc1ccco1

Atoms in the order of the SMILES: C15, C12, O26, N8, C1, O13, C14, O18, C16, C10, C4, C21, C23, O20